# Computed reaction thermochemistry (isolated molecules, 298.15 K, machine-learned potential, ±0.6 kcal/mol)

reaction	heat of reaction (kcal/mol)	Gibbs energy of reaction (kcal/mol)
CC#CC=CC=CP(C)C + BrBr (bromine) = CC#CC=CC(Br)C(Br)P(C)C	-22.2	-9.7
CC#CC=CC=CP(C)C + C=C (ethylene) = CC#CC1C=CC(P(C)C)CC1	-34.0	-19.3
CC(=O)C=CC=CC=O + O (water) = CC(=O)C=CC=CC(O)O	-3.7	7.6
CC(=O)C=CC=CC=O + C=CC=C (1,3-butadiene) = CC(=O)C1CC=CCC1C=CC=O	-33.9	-19.1
CC(=O)C=CC=CCC(C)=O + NO (hydroxylamine) = CC(=O)C=CC=CCC(C)=NO + O (water)	-11.1	-9.0
CC(=O)C=CC=CCC(C)=O + C (methane) = CC (ethane) + CC(=O)C=CC=CCC=O	10.2	9.5
CC(=O)C=CC=CN + CO (methanol) = COC(C)(O)C=CC=CN	-4.5	8.6
CC(=O)C=CC=CN + [H][H] (hydrogen) = CC(=O)CCC=CN	-23.0	-13.8
CC(=O)NC=CC=CN + BrBr (bromine) = CC(=O)NC(Br)C(Br)C=CN	-22.0	-11.2
CC(=O)NC=CC=CN + Br (hydrogen bromide) = CC(=O)NC=CC(Br)CN	-6.8	3.8
CC(=O)NC=CC=CN(C)C + [H][H] (hydrogen) = CC(=O)NC=CCCN(C)C	-22.2	-12.7
CC(=O)NC=CC=CN(C)C + BrBr (bromine) = CC(=O)NC=CC(Br)C(Br)N(C)C	-25.6	-13.9
CC(=O)OC=CC=CC#N + [H][H] (hydrogen) = CC(=O)OC=CCCC#N	-24.0	-14.8
CC(=O)OC=CC=CC#N + Cl (hydrogen chloride) = CC(=O)OCC(Cl)C=CC#N	-8.5	2.5
CC(=O)OC=CC=CC=O + BrBr (bromine) = CC(=O)OC=CC(Br)C(Br)C=O	-18.3	-6.5
CC(=O)OC=CC=CC=O + ClCl (chlorine) = O=CC=CC=COC(=O)CCl + Cl (hydrogen chloride)	-22.0	-21.0
CC(=O)OC=CC=CCl + Cl (hydrogen chloride) = CC(=O)OC=CCC(Cl)Cl	-8.6	2.3
CC(=O)OC=CC=CCl + [H][H] (hydrogen) = CC(=O)OC=CCCCl	-25.2	-16.8
CC(=O)OC=CC=CN + Br (hydrogen bromide) = CC(=O)OCC(Br)C=CN	-14.0	-2.4
CC(=O)OC=CC=CN + O (water) = CC(=O)OC=CCC(N)O	-6.9	4.4
CC(C)(C)C=CC=CB(O)O + O (water) = CC(C)(C)C=CC(O)CB(O)O	-7.8	3.9
CC(C)(C)C=CC=CB(O)O + C=C (ethylene) = CC(C)(C)C1C=CC(B(O)O)CC1	-34.5	-19.4
CC(C)(C)C=CC=CC=O + [H][H] (hydrogen) = CC(C)(C)CCC=CC=O	-23.2	-14.6
CC(C)(C)C=CC=CC=O + Cl (hydrogen chloride) = CC(C)(C)CC(Cl)C=CC=O	-7.2	3.8